Calculated bond dissociation enthalpy by substituent (gas phase, 298.15 K, machine-learned potential, ±0.5 kcal/mol)

substituent,molecule,product,bond dissociation enthalpy (kcal/mol)
vinyl,C=CC(N)C(=O)OCCN,C=C[CH]N + NCCO[C]=O,70.6
chloro,NCCOC(=O)C(N)Cl,NCCO[C]=O + N[CH]Cl,86.9
methoxy,COC(N)C(=O)OCCN,CO[CH]N + NCCO[C]=O,86.0
bromo,NCCOC(=O)C(N)Br,NCCO[C]=O + N[CH]Br,88.8
H,NCCOC(=O)CN,NCCO[C]=O + [CH2]N,86.4
methoxycarbonyl,COC(=O)C(N)C(=O)OCCN,COC(=O)[CH]N + NCCO[C]=O,70.6
fluoro,NCCOC(=O)C(N)F,NCCO[C]=O + N[CH]F,89.7
acetoxy,CC(=O)OC(N)C(=O)OCCN,CC(=O)O[CH]N + NCCO[C]=O,88.8
methylsulfonyl,CS(=O)(=O)C(N)C(=O)OCCN,CS(=O)(=O)[CH]N + NCCO[C]=O,80.6
ethynyl,C#CC(N)C(=O)OCCN,C#C[CH]N + NCCO[C]=O,72.6
trifluoromethyl,NCCOC(=O)C(N)C(F)(F)F,NCCO[C]=O + N[CH]C(F)(F)F,82.4
mercapto,NCCOC(=O)C(N)S,NCCO[C]=O + N[CH]S,82.8
formyl,NCCOC(=O)C(N)C=O,NCCO[C]=O + N[CH]C=O,67.2
cyclopropyl,NCCOC(=O)C(N)C1CC1,NCCO[C]=O + N[CH]C1CC1,85.3
carboxy,NCCOC(=O)C(N)C(=O)O,NCCO[C]=O + N[CH]C(=O)O,73.4
hydroxymethyl,NCCOC(=O)C(N)CO,NCCO[C]=O + N[CH]CO,87.3
amino,NCCOC(=O)C(N)N,NCCO[C]=O + N[CH]N,85.0
carbamoyl,NCCOC(=O)C(N)C(N)=O,NCCO[C]=O + N[CH]C(N)=O,77.3
phenyl,NCCOC(=O)C(N)c1ccccc1,NCCO[C]=O + N[CH]c1ccccc1,73.9
methylthio,CSC(N)C(=O)OCCN,CS[CH]N + NCCO[C]=O,83.0
acetamido,CC(=O)NC(N)C(=O)OCCN,CC(=O)N[CH]N + NCCO[C]=O,86.0
aminomethyl,NCCOC(=O)C(N)CN,NCCO[C]=O + N[CH]CN,84.9
hydroxy,NCCOC(=O)C(N)O,NCCO[C]=O + N[CH]O,88.3
tert-butyl,CC(C)(C)C(N)C(=O)OCCN,CC(C)(C)[CH]N + NCCO[C]=O,86.4
dimethylamino,CN(C)C(N)C(=O)OCCN,CN(C)[CH]N + NCCO[C]=O,83.7
isopropyl,CC(C)C(N)C(=O)OCCN,CC(C)[CH]N + NCCO[C]=O,86.5
nitro,NCCOC(=O)C(N)[N+](=O)[O-],NCCO[C]=O + N[CH][N+](=O)[O-],73.6
methyl,CC(N)C(=O)OCCN,C[CH]N + NCCO[C]=O,85.8
benzyl,NCCOC(=O)C(N)Cc1ccccc1,NCCO[C]=O + N[CH]Cc1ccccc1,87.9
ethyl,CCC(N)C(=O)OCCN,CC[CH]N + NCCO[C]=O,86.7
cyano,N#CC(N)C(=O)OCCN,N#C[CH]N + NCCO[C]=O,73.0

substituent,molecule,product,bond dissociation enthalpy (kcal/mol)
carboxy,NCc1ccc2c(C(=O)O)c[nH]c2c1,NCc1c[c]c2c(C(=O)O)c[nH]c2c1 + [H],114.7
benzyl,NCc1ccc2c(Cc3ccccc3)c[nH]c2c1,NCc1c[c]c2c(Cc3ccccc3)c[nH]c2c1 + [H],112.8
acetoxy,CC(=O)Oc1c[nH]c2cc(CN)ccc12,CC(=O)Oc1c[nH]c2cc(CN)c[c]c12 + [H],113.7
methylsulfonyl,CS(=O)(=O)c1c[nH]c2cc(CN)ccc12,CS(=O)(=O)c1c[nH]c2cc(CN)c[c]c12 + [H],114.3
ethyl,CCc1c[nH]c2cc(CN)ccc12,CCc1c[nH]c2cc(CN)c[c]c12 + [H],112.6
acetyl,CC(=O)c1c[nH]c2cc(CN)ccc12,CC(=O)c1c[nH]c2cc(CN)c[c]c12 + [H],113.1
amino,NCc1ccc2c(N)c[nH]c2c1,NCc1c[c]c2c(N)c[nH]c2c1 + [H],112.7
formyl,NCc1ccc2c(C=O)c[nH]c2c1,NCc1c[c]c2c(C=O)c[nH]c2c1 + [H],114.5
cyclopropyl,NCc1ccc2c(C3CC3)c[nH]c2c1,NCc1c[c]c2c(C3CC3)c[nH]c2c1 + [H],112.4
nitro,NCc1ccc2c([N+](=O)[O-])c[nH]c2c1,NCc1c[c]c2c([N+](=O)[O-])c[nH]c2c1 + [H],115.0
cyano,N#Cc1c[nH]c2cc(CN)ccc12,N#Cc1c[nH]c2cc(CN)c[c]c12 + [H],114.2
aminomethyl,NCc1ccc2c(CN)c[nH]c2c1,NCc1c[c]c2c(CN)c[nH]c2c1 + [H],112.4
trifluoromethyl,NCc1ccc2c(C(F)(F)F)c[nH]c2c1,NCc1c[c]c2c(C(F)(F)F)c[nH]c2c1 + [H],114.0
isopropyl,CC(C)c1c[nH]c2cc(CN)ccc12,CC(C)c1c[nH]c2cc(CN)c[c]c12 + [H],112.5
vinyl,C=Cc1c[nH]c2cc(CN)ccc12,C=Cc1c[nH]c2cc(CN)c[c]c12 + [H],111.6
methyl,Cc1c[nH]c2cc(CN)ccc12,Cc1c[nH]c2cc(CN)c[c]c12 + [H],112.8
tert-butyl,CC(C)(C)c1c[nH]c2cc(CN)ccc12,CC(C)(C)c1c[nH]c2cc(CN)c[c]c12 + [H],111.7
dimethylamino,CN(C)c1c[nH]c2cc(CN)ccc12,CN(C)c1c[nH]c2cc(CN)c[c]c12 + [H],112.2
carbamoyl,NCc1ccc2c(C(N)=O)c[nH]c2c1,NCc1c[c]c2c(C(N)=O)c[nH]c2c1 + [H],111.0
methylthio,CSc1c[nH]c2cc(CN)ccc12,CSc1c[nH]c2cc(CN)c[c]c12 + [H],113.6
methoxy,COc1c[nH]c2cc(CN)ccc12,COc1c[nH]c2cc(CN)c[c]c12 + [H],113.7
fluoro,NCc1ccc2c(F)c[nH]c2c1,NCc1c[c]c2c(F)c[nH]c2c1 + [H],113.8
H,NCc1ccc2cc[nH]c2c1,NCc1c[c]c2cc[nH]c2c1 + [H],112.9
mercapto,NCc1ccc2c(S)c[nH]c2c1,NCc1c[c]c2c(S)c[nH]c2c1 + [H],113.8
bromo,NCc1ccc2c(Br)c[nH]c2c1,NCc1c[c]c2c(Br)c[nH]c2c1 + [H],114.0
acetamido,CC(=O)Nc1c[nH]c2cc(CN)ccc12,CC(=O)Nc1c[nH]c2cc(CN)c[c]c12 + [H],112.3
ethynyl,C#Cc1c[nH]c2cc(CN)ccc12,C#Cc1c[nH]c2cc(CN)c[c]c12 + [H],113.9
methoxycarbonyl,COC(=O)c1c[nH]c2cc(CN)ccc12,COC(=O)c1c[nH]c2cc(CN)c[c]c12 + [H],114.2
phenyl,NCc1ccc2c(-c3ccccc3)c[nH]c2c1,NCc1c[c]c2c(-c3ccccc3)c[nH]c2c1 + [H],112.4
hydroxy,NCc1ccc2c(O)c[nH]c2c1,NCc1c[c]c2c(O)c[nH]c2c1 + [H],112.4
hydroxymethyl,NCc1ccc2c(CO)c[nH]c2c1,NCc1c[c]c2c(CO)c[nH]c2c1 + [H],113.6
chloro,NCc1ccc2c(Cl)c[nH]c2c1,NCc1c[c]c2c(Cl)c[nH]c2c1 + [H],114.0